## Computed reaction enthalpies from bond strengths (gas phase, 298.15 K, bond dissociation enthalpies in kJ/mol, machine-learned potential, ±2 kJ/mol)

C=CC=C(C(=C)C)C(=O)O + BrBr → C=C(C)Br + C=CC=C(Br)C(=O)O; broken C-C in C=CC=C(C(=C)C)C(=O)O 466.6, Br-Br in BrBr 192.5; formed C-Br in C=C(C)Br 330.6, C-Br in C=CC=C(Br)C(=O)O 333.8; ΔH 659.1 - 664.4 = -5.3 kJ/mol

O=C(O)CC(O)CCCl + Cl → OC(Cl)CCCl + CC(=O)O; broken C-C in O=C(O)CC(O)CCCl 354.9, Cl-H in Cl 431.1; formed C-Cl in OC(Cl)CCCl 351.0, C-H in CC(=O)O 412.6; ΔH 786.0 - 763.6 = 22.4 kJ/mol

CC(=O)C=NN + Cl → CCl + NN=CC=O; broken C-C in CC(=O)C=NN 362.0, Cl-H in Cl 431.1; formed C-Cl in CCl 349.7, C-H in NN=CC=O 382.6; ΔH 793.1 - 732.3 = 60.8 kJ/mol

NC(=O)CC(CC[N+](=O)[O-])C(=O)O + [H][H] → CC(CC(N)=O)C(=O)O + C[N+](=O)[O-]; broken C-C in NC(=O)CC(CC[N+](=O)[O-])C(=O)O 386.3, H-H in [H][H] 435.4; formed C-H in CC(CC(N)=O)C(=O)O 428.1, C-H in C[N+](=O)[O-] 422.7; ΔH 821.7 - 850.8 = -29.1 kJ/mol